# Calculated conformers (isolated molecules, atoms numbered as in the SMILES, hydrogens last, from a machine-learned potential, ±0.1 kcal/mol)

## O=C(O)c1ccccc1SC/C=C/c1ccc2c(n1)NCCC2

| conformer | shape | ΔE (kcal/mol) |
| --- | --- | --- |
| 1 | O1-C2-O3-H24 0°; O1-C2-C4-C5 137°; C8-C9-S10-C11 -96°; C9-S10-C11-C12 59°; S10-C11-C12-C13 -105° | 0.00 |
| 2 | O1-C2-O3-H24 -1°; O1-C2-C4-C5 139°; C8-C9-S10-C11 -97°; C9-S10-C11-C12 58°; S10-C11-C12-C13 -107° | 0.03 |
| 3 | O1-C2-O3-H24 17°; O1-C2-C4-C5 132°; C8-C9-S10-C11 116°; C9-S10-C11-C12 97°; S10-C11-C12-C13 -119°; hydrogen bond O3-H···N19 1.79 Å | 0.62 |
| 4 | O1-C2-O3-H24 -1°; O1-C2-C4-C5 140°; C8-C9-S10-C11 -98°; C9-S10-C11-C12 60°; S10-C11-C12-C13 -102° | 1.22 |
| 5 | O1-C2-O3-H24 0°; O1-C2-C4-C5 131°; C8-C9-S10-C11 -74°; C9-S10-C11-C12 -58°; S10-C11-C12-C13 110° | 1.71 |

## O=C(O)c1ccccc1SC/C=C\c1ccc2c(n1)NCCC2

| conformer | shape | ΔE (kcal/mol) |
| --- | --- | --- |
| 1 | O1-C2-O3-H24 14°; O1-C2-C4-C5 157°; C8-C9-S10-C11 126°; C9-S10-C11-C12 -56°; S10-C11-C12-C13 130° | 0.00 |
| 2 | O1-C2-O3-H24 -8°; O1-C2-C4-C5 -52°; C8-C9-S10-C11 118°; C9-S10-C11-C12 -171°; S10-C11-C12-C13 -97°; hydrogen bond N20-H···O1 2.13 Å | 0.07 |
| 3 | O1-C2-O3-H24 -167°; O1-C2-C4-C5 59°; C8-C9-S10-C11 95°; C9-S10-C11-C12 -50°; S10-C11-C12-C13 113°; hydrogen bond O3-H···N19 1.81 Å | 0.55 |
| 4 | O1-C2-O3-H24 4°; O1-C2-C4-C5 52°; C8-C9-S10-C11 68°; C9-S10-C11-C12 64°; S10-C11-C12-C13 -103° | 4.42 |
| 5 | O1-C2-O3-H24 -3°; O1-C2-C4-C5 -138°; C8-C9-S10-C11 -71°; C9-S10-C11-C12 -19°; S10-C11-C12-C13 -80° | 5.81 |

## CN(C)[C@H]1CC[C@H](C(C)(C)C)C1

| conformer | shape | ΔE (kcal/mol) |
| --- | --- | --- |
| 1 | C1-N2-C4-C5 -179°; C6-C7-C8-C9 -65° | 0.00 |
| 2 | C1-N2-C4-C5 74°; C6-C7-C8-C9 58° | 2.07 |
| 3 | C1-N2-C4-C5 -60°; C6-C7-C8-C9 -63° | 2.16 |
| 4 | C1-N2-C4-C5 171°; C6-C7-C8-C9 173° | 2.16 |

## CN(C)[C@H]1CC[C@@H](C(C)(C)C)C1

| conformer | shape | ΔE (kcal/mol) |
| --- | --- | --- |
| 1 | C1-N2-C4-C5 62°; C6-C7-C8-C9 -176° | 0.00 |
| 2 | C1-N2-C4-C5 166°; C6-C7-C8-C9 -59° | 1.92 |
| 3 | C1-N2-C4-C5 -61°; C6-C7-C8-C9 -58° | 2.08 |

## COC(CCO)(OC)[Si](C)(C)C

| conformer | shape | ΔE (kcal/mol) |
| --- | --- | --- |
| 1 | C1-O2-C3-C4 -53°; O2-C3-C4-C5 -173°; C3-C4-C5-O6 -64°; C4-C5-O6-H20 31°; O2-C3-O7-C8 58°; hydrogen bond O6-H···O7 1.93 Å | 0.00 |
| 2 | C1-O2-C3-C4 -55°; O2-C3-C4-C5 94°; C3-C4-C5-O6 75°; C4-C5-O6-H20 -58°; O2-C3-O7-C8 60°; hydrogen bond O6-H···O7 2.01 Å | 1.14 |
| 3 | C1-O2-C3-C4 178°; O2-C3-C4-C5 67°; C3-C4-C5-O6 -176°; C4-C5-O6-H20 65°; O2-C3-O7-C8 61° | 2.57 |
| 4 | C1-O2-C3-C4 -54°; O2-C3-C4-C5 -180°; C3-C4-C5-O6 82°; C4-C5-O6-H20 -180°; O2-C3-O7-C8 59° | 2.70 |
| 5 | C1-O2-C3-C4 -55°; O2-C3-C4-C5 93°; C3-C4-C5-O6 -176°; C4-C5-O6-H20 -174°; O2-C3-O7-C8 61° | 3.85 |

## CCC[C@](O)(C#N)OC(F)(F)F

| conformer | shape | ΔE (kcal/mol) |
| --- | --- | --- |
| 1 | C1-C2-C3-C4 179°; C2-C3-C4-O5 60°; C3-C4-O5-H20 -174°; C3-C4-O8-C9 165°; C4-O8-C9-F10 38° | 0.00 |
| 2 | C1-C2-C3-C4 177°; C2-C3-C4-O5 -59°; C3-C4-O5-H20 -174°; C3-C4-O8-C9 165°; C4-O8-C9-F10 -84° | 0.49 |
| 3 | C1-C2-C3-C4 -177°; C2-C3-C4-O5 -173°; C3-C4-O5-H20 -173°; C3-C4-O8-C9 -80°; C4-O8-C9-F10 166° | 1.09 |
| 4 | C1-C2-C3-C4 -179°; C2-C3-C4-O5 179°; C3-C4-O5-H20 47°; C3-C4-O8-C9 -166°; C4-O8-C9-F10 -42° | 1.11 |
| 5 | C1-C2-C3-C4 -62°; C2-C3-C4-O5 -167°; C3-C4-O5-H20 -172°; C3-C4-O8-C9 166°; C4-O8-C9-F10 158° | 1.47 |